Enthalpies of isomers, computed (gas phase, 298.15 K, machine-learned potential, ±0.01 eV):

C6H10SSi

isomer: enthalpy above the lowest of these (eV)
- [SiH3]CCc1cccs1: 0.186
- [SiH3]/C=C/C=C/C=C/S: 1.410
- CCc1ccc([SiH3])s1: 0.000

C7H12O3

- O=C[C@@H]1CCC[C@@H](OO)C1: 0.102
- O=C[C@@H]1CCC[C@H](OO)C1: 0.000

C15H17N

- N#Cc1ccc([C@@H]2CC[C@@H](C3CC3)C2)cc1: 0.001
- N#Cc1ccc([C@@H]2CC[C@H](C3CC3)C2)cc1: 0.000

C9H17NO2

- CO[C@@H]1CCC(=O)[C@@H](N(C)C)C1: 0.000
- CO[C@@H]1CCC(=O)[C@H](N(C)C)C1: 0.046

C5H7BN2O2

- N#CC/C=C/C=N/B(O)O: 0.000
- N#CC/C=C\C=N\B(O)O: 0.012
- N#CC/C=C/C=N\B(O)O: 0.019

C8H14F2Si

- C=C[C@@H]([SiH3])C[C@H](C=C)C(F)F: 0.064
- C=C[C@@H]([SiH3])C[C@@H](C=C)C(F)F: 0.000

C8H8FNO2

- O=C(CCF)/N=C/c1ccco1: 0.000
- O=C(CCF)/N=C\c1ccco1: 0.026

C12H11NO3

- CC#C/C=C/[C@@H](O)c1ccc([N+](=O)[O-])cc1: 0.035
- CC#C/C=C\[C@@H](O)c1ccc([N+](=O)[O-])cc1: 0.000